Isomers of C10H14S3, computed (gas phase, 298.15 K, machine-learned potential, ±0.6 kcal/mol)

isomer,relative enthalpy (kcal/mol)
CSCSSCc1ccc(C)cc1,0.0
CSCSSCCc1ccccc1,3.0